**Bond lengths and angles (calculated, gas phase, atoms numbered as in the SMILES, hydrogens last)**

NC[C@H]1C[C@H](c2ccccc2)CO1

bond,length (Å)
N1-C2,1.457
C2-C3,1.506
C3-C4,1.534
C4-C5,1.548
C5-C6,1.504
C6:C7,1.397
C7:C8,1.389
C8:C9,1.392
C9:C10,1.389
C10:C11,1.392
C5-C12,1.537
C12-O13,1.413
O13-C3,1.427
C11:C6,1.393
N1-H14,1.012
N1-H15,1.010
C2-H16,1.097
C2-H17,1.091
C3-H18,1.097
C4-H19,1.088
C4-H20,1.090
C5-H21,1.090
C7-H22,1.083
C8-H23,1.081
C9-H24,1.081
C10-H25,1.081
C11-H26,1.082
C12-H27,1.087
C12-H28,1.096

angle,value (degrees)
N1-C2-C3,109.7
C2-C3-C4,115.0
C2-C3-O13,108.2
C4-C3-O13,105.1
C3-C4-C5,104.4
C4-C5-C6,115.8
C4-C5-C12,102.0
C6-C5-C12,113.4
C5-C6-C7,121.0
C5-C6-C11,120.6
C7-C6-C11,118.4
C6-C7-C8,120.9
C7-C8-C9,120.2
C8-C9-C10,119.5

COc1ccc(C2COOC2)cc1

bond,length (Å)
C1-O2,1.414
O2-C3,1.359
C3:C4,1.389
C4:C5,1.397
C5:C6,1.387
C6-C7,1.504
C7-C8,1.541
C8-O9,1.422
O9-O10,1.456
O10-C11,1.420
C6:C12,1.401
C12:C13,1.382
C13:C3,1.398
C11-C7,1.541
C1-H14,1.085
C1-H15,1.091
C1-H16,1.091
C4-H17,1.079
C5-H18,1.083
C7-H19,1.089
C8-H20,1.088
C8-H21,1.091
C11-H22,1.088
C11-H23,1.091
C12-H24,1.083
C13-H25,1.081

angle,value (degrees)
C1-O2-C3,116.8
O2-C3-C4,124.6
O2-C3-C13,115.7
C4-C3-C13,119.7
C3-C4-C5,119.3
C4-C5-C6,121.7
C5-C6-C7,121.2
C5-C6-C12,118.0
C7-C6-C12,120.8
C6-C7-C8,114.7
C6-C7-C11,113.2
C8-C7-C11,99.9
C7-C8-O9,105.4
C8-O9-O10,101.5